Enthalpies of homolysis, computed (isolated molecules, 298.15 K, ±2 kJ/mol):

C#CC(C=C)S(C)=O

| bond | radicals formed | enthalpy of homolysis (kJ/mol) |
| --- | --- | --- |
| C-H | [C]#CC(C=C)S(C)=O + [H] (hydrogen atom) | 559 |
| C-H | [CH]=CC(C#C)S(C)=O + [H] (hydrogen atom) | 469 |
| C-H | C#CC([C]=C)S(C)=O + [H] (hydrogen atom) | 464 |
| C-C | [C]#C + C=C[CH]S(C)=O | 460 |
| C-H | C#CC(C=C)S([CH2])=O + [H] (hydrogen atom) | 426 |
| C-C | C#C[CH]S(C)=O + [CH]=C (vinyl radical) | 381 |
| C-H | C#C[C](C=C)S(C)=O + [H] (hydrogen atom) | 328 |
| C-S | C#CC(C=C)[S]=O + [CH3] (methyl radical) | 234 |
| C-S | C#C[CH]C=C + C[S]=O | 137 |

CSC(C)CCC(=O)O

| bond | radicals formed | enthalpy of homolysis (kJ/mol) |
| --- | --- | --- |
| O-H | CSC(C)CCC([O])=O + [H] (hydrogen atom) | 459 |
| C-O | CSC(C)CC[C]=O + [OH] (hydroxyl radical) | 459 |
| C-H | [CH2]C(CCC(=O)O)SC + [H] (hydrogen atom) | 422 |
| C-H | CSC(C)[CH]CC(=O)O + [H] (hydrogen atom) | 412 |
| C-H | CSC(C)C[CH]C(=O)O + [H] (hydrogen atom) | 394 |
| C-C | [CH2]CC(C)SC + O=[C]O | 393 |
| C-H | [CH2]SC(C)CCC(=O)O + [H] (hydrogen atom) | 391 |
| C-H | CS[C](C)CCC(=O)O + [H] (hydrogen atom) | 386 |
| C-C | [CH2]C(C)SC + [CH2]C(=O)O | 358 |
| C-C | C[CH]SC + [CH2]CC(=O)O | 346 |
| C-C | CS[CH]CCC(=O)O + [CH3] (methyl radical) | 346 |
| C-S | [CH3] (methyl radical) + CC([S])CCC(=O)O | 307 |
| C-S | C[S] + C[CH]CCC(=O)O | 303 |